## Bonds broken and formed, calculated (isolated molecules, 298.15 K, bond dissociation enthalpies in kJ/mol, ±2 kJ/mol)

FC(F)(F)C1C=COC=C1 + CCl (chloromethane) -> CF (fluoromethane) + FC(F)(Cl)C1C=COC=C1
Broken: F-C in FC(F)(F)C1C=COC=C1 535.7, C-Cl in CCl (chloromethane) 349.7
Formed: F-C in CF (fluoromethane) 461.5, C-Cl in FC(F)(Cl)C1C=COC=C1 366.2
ΔH = 885.4 - 827.7 = 57.7 kJ/mol